# Calculated bonds broken and formed (isolated molecules, 298.15 K, bond dissociation enthalpies in kcal/mol, ±0.6 kcal/mol)

COCNC(=O)c1cccc(CO)c1 + CCl → CNC(=O)c1cccc(CO)c1 + COCCl; broken N-C in COCNC(=O)c1cccc(CO)c1 94.7, C-Cl in CCl 83.6; formed N-C in CNC(=O)c1cccc(CO)c1 93.3, C-Cl in COCCl 83.4; ΔH 178.3 - 176.7 = 1.6 kcal/mol